Calculated acidities of O=Cc1c[nH]c(-c2ccccc2)n1 (gas phase, 298.15 K, machine-learned potential, ±2 kJ/mol)

| ion formed | atom | deprotonation enthalpy (kJ/mol) |
| --- | --- | --- |
| O=Cc1c[n-]c(-c2ccccc2)n1 | N | 1375.4 |